Bond strengths, computed (isolated molecules, 298.15 K, some bonds left out, ±0.5 kcal/mol)

O=CN1C=CC=CC1:

| bond | radicals formed | bond dissociation enthalpy (kcal/mol) |
| --- | --- | --- |
| C-N | formyl radical, [CH]=O + C1=CC[N]C=C1 | 74.2 |
| C-H | O=[C]N1C=CC=CC1 + hydrogen atom, [H] | 94.9 |
| C-H | O=CN1[C]=CC=CC1 + hydrogen atom, [H] | 111.1 |
| C-H | O=CN1C=[C]C=CC1 + hydrogen atom, [H] | 115.8 |
| C-H | O=CN1C=C[C]=CC1 + hydrogen atom, [H] | 112.4 |
| C-H | O=CN1[CH]C=CC=C1 + hydrogen atom, [H] | 69.3 |

C=CCSC=COc1ccccc1:

| bond | radicals formed | bond dissociation enthalpy (kcal/mol) |
| --- | --- | --- |
| C-C | vinyl radical, [CH]=C + [CH2]SC=COc1ccccc1 | 94.1 |
| C-S | allyl radical, [CH2]C=C + [S]C=COc1ccccc1 | 49.2 |
| C-S | C=CC[S] + [CH]=COc1ccccc1 | 89.3 |
| C-O | [CH]=CSCC=C + phenoxy radical, [O]c1ccccc1 | 79.3 |
| C-O | C=CCSC=C[O] + phenyl radical, [c]1ccccc1 | 69.6 |
| C-H | [CH]=CCSC=COc1ccccc1 + hydrogen atom, [H] | 111.9 |
| C-H | C=[C]CSC=COc1ccccc1 + hydrogen atom, [H] | 109.6 |
| C-H | C=C[CH]SC=COc1ccccc1 + hydrogen atom, [H] | 82.9 |
| C-H | C=CCS[C]=COc1ccccc1 + hydrogen atom, [H] | 104.5 |
| C-H | C=CCSC=[C]Oc1ccccc1 + hydrogen atom, [H] | 108.5 |
| C-H | C=CCSC=COc1[c]cccc1 + hydrogen atom, [H] | 113.1 |
| C-H | C=CCSC=COc1c[c]ccc1 + hydrogen atom, [H] | 112.5 |
| C-H | C=CCSC=COc1cc[c]cc1 + hydrogen atom, [H] | 113.6 |